**Computed isomers of C14H19F3N2OS4 (gas phase, 298.15 K, machine-learned potential, ±1.4 kJ/mol)**

isomer: ΔH relative to the lowest isomer listed (kJ/mol)
CS[C@@H]1C[C@@H](NN)[C@@]1(C#C[C@@H]1CCO[C@@H]2CSS[C@@H]2S1)C(F)(F)F: 17
CS[C@@H]1C[C@H](NN)[C@@]1(C#C[C@@H]1CCO[C@H]2CSS[C@H]2S1)C(F)(F)F: 0
CS[C@@H]1C[C@@H](NN)[C@]1(C#C[C@@H]1CCO[C@@H]2CSS[C@@H]2S1)C(F)(F)F: 8
CS[C@@H]1C[C@H](NN)[C@@]1(C#C[C@@H]1CCO[C@H]2CSS[C@@H]2S1)C(F)(F)F: 5